**Reaction enthalpies from bond strengths, calculated (isolated molecules, 298.15 K, bond dissociation enthalpies in kJ/mol, from a machine-learned potential, ±3 kJ/mol)**

CC(=O)COC(=O)C(O)Cc1ccccc1 + OO → Oc1ccccc1 + CC(=O)COC(=O)C(O)CO
Broken: C-C in CC(=O)COC(=O)C(O)Cc1ccccc1 438.9, O-O in OO 209.5
Formed: C-O in Oc1ccccc1 465.9, C-O in CC(=O)COC(=O)C(O)CO 408.3
ΔH = 648.4 - 874.2 = -225.8 kJ/mol